## Conformers (calculated, gas phase, atoms numbered as in the SMILES, hydrogens last, from a machine-learned potential, ±0.4 kJ/mol)

### CC(C)(C)[C@H]1CC[C@@H](c2ccncc2)C1=O

conformer: shape, relative energy (kJ/mol)
1: C1-C2-C5-C6 167°; C7-C8-C9-C10 2°, 0.00
2: C1-C2-C5-C6 -72°; C7-C8-C9-C10 -59°, 5.74
3: C1-C2-C5-C6 -179°; C7-C8-C9-C10 5°, 7.16
4: C1-C2-C5-C6 65°; C7-C8-C9-C10 -90°, 8.78

### N#CN[C@H]1C[C@@H](CO)[C@H](N(Cn2ncnn2)C(F)F)C1

1: C2-N3-C4-C5 -168°; C5-C6-C7-O8 58°; C6-C7-O8-H28 175°; C6-C9-N10-C11 136°; C9-N10-C11-N12 -68°; hydrogen bond N3-H···O8 2.04 Å, 0.00
2: C2-N3-C4-C5 -172°; C5-C6-C7-O8 59°; C6-C7-O8-H28 -180°; C6-C9-N10-C11 62°; C9-N10-C11-N12 -98°; hydrogen bond N3-H···O8 1.94 Å, 2.90
3: C2-N3-C4-C5 54°; C5-C6-C7-O8 -177°; C6-C7-O8-H28 -60°; C6-C9-N10-C11 -48°; C9-N10-C11-N12 -59°, 7.79
4: C2-N3-C4-C5 -66°; C5-C6-C7-O8 56°; C6-C7-O8-H28 72°; C6-C9-N10-C11 87°; C9-N10-C11-N12 58°; hydrogen bond O8-H···N13 2.10 Å, 8.47
5: C2-N3-C4-C5 -174°; C5-C6-C7-O8 58°; C6-C7-O8-H28 178°; C6-C9-N10-C11 -50°; C9-N10-C11-N12 -56°, 9.63

### N#CN[C@H]1C[C@@H](CO)[C@@H](N(Cn2ncnn2)C(F)F)C1

1: C2-N3-C4-C5 -51°; C5-C6-C7-O8 65°; C6-C7-O8-H28 -79°; C6-C9-N10-C11 92°; C9-N10-C11-N12 91°; hydrogen bond O8-H···N1 2.19 Å, 0.00
2: C2-N3-C4-C5 -52°; C5-C6-C7-O8 67°; C6-C7-O8-H28 -81°; C6-C9-N10-C11 108°; C9-N10-C11-N12 68°; hydrogen bond O8-H···N1 2.22 Å, 7.08
3: C2-N3-C4-C5 -173°; C5-C6-C7-O8 65°; C6-C7-O8-H28 -57°; C6-C9-N10-C11 -90°; C9-N10-C11-N12 57°; hydrogen bond O8-H···N3 2.08 Å, 11.72
4: C2-N3-C4-C5 -170°; C5-C6-C7-O8 61°; C6-C7-O8-H28 -56°; C6-C9-N10-C11 161°; C9-N10-C11-N12 68°; hydrogen bond O8-H···N3 2.11 Å, 18.00
5: C2-N3-C4-C5 -173°; C5-C6-C7-O8 62°; C6-C7-O8-H28 -54°; C6-C9-N10-C11 -56°; C9-N10-C11-N12 -67°; hydrogen bond O8-H···N3 2.09 Å, 19.44

### N[C@H](Cl)C(=O)NCc1ccc(C(F)(F)F)cc1

1: H18-N1-C2-Cl3 -52°; N1-C2-C4-O5 24°; C2-C4-N6-C7 -169°; C4-N6-C7-C8 90°; N6-C7-C8-C9 111°, 0.00
2: H18-N1-C2-Cl3 76°; N1-C2-C4-O5 22°; C2-C4-N6-C7 -170°; C4-N6-C7-C8 -173°; N6-C7-C8-C9 -101°, 4.77
3: H18-N1-C2-Cl3 -69°; N1-C2-C4-O5 169°; C2-C4-N6-C7 -173°; C4-N6-C7-C8 89°; N6-C7-C8-C9 103°, 7.62
4: H18-N1-C2-Cl3 -63°; N1-C2-C4-O5 -97°; C2-C4-N6-C7 178°; C4-N6-C7-C8 -89°; N6-C7-C8-C9 -105°, 7.68
5: H18-N1-C2-Cl3 -63°; N1-C2-C4-O5 -91°; C2-C4-N6-C7 -177°; C4-N6-C7-C8 95°; N6-C7-C8-C9 -66°, 8.29

### CC#C[C@H]1O[C@@H]1B(O)O

1: O5-C6-B7-O8 -7°; C6-B7-O8-H15 6°; C6-B7-O9-H16 179°; hydrogen bond O8-H···O5 2.25 Å, 0.00
2: O5-C6-B7-O8 -5°; C6-B7-O8-H15 5°; C6-B7-O9-H16 0°; hydrogen bond O8-H···O5 2.25 Å, 9.30
3: O5-C6-B7-O8 -32°; C6-B7-O8-H15 180°; C6-B7-O9-H16 178°, 24.70
4: O5-C6-B7-O8 -32°; C6-B7-O8-H15 -180°; C6-B7-O9-H16 178°, 24.74

### CO[C@]1(C=O)S[C@H](CCO)C[C@]1(CCO)[Si](C)(C)CB(O)O

1: C1-O2-C3-C4 68°; O2-C3-C4-O5 9°; S6-C7-C8-C9 63°; C7-C8-C9-O10 56°; C8-C9-O10-H32 62°; hydrogen bond O21-H···O5 1.92 Å, 0.00
2: C1-O2-C3-C4 65°; O2-C3-C4-O5 -151°; S6-C7-C8-C9 73°; C7-C8-C9-O10 -55°; C8-C9-O10-H32 -54°, 27.78
3: C1-O2-C3-C4 64°; O2-C3-C4-O5 -134°; S6-C7-C8-C9 178°; C7-C8-C9-O10 -61°; C8-C9-O10-H32 176°, 29.83
4: C1-O2-C3-C4 71°; O2-C3-C4-O5 -164°; S6-C7-C8-C9 71°; C7-C8-C9-O10 -68°; C8-C9-O10-H32 171°, 46.03